**Vibrations (calculated, gas phase, harmonic)**

OC/C=C\Cc1ccccc1, C10H12O

Harmonic vibrations (cm^-1): 14, 56, 85, 104, 222, 247, 313, 355, 374, 413, 488, 495, 556, 613, 629, 714, 746, 762, 845, 861, 901, 936, 956, 989, 992, 1005, 1006, 1019, 1049, 1052, 1085, 1116, 1172, 1189, 1200, 1227, 1235, 1280, 1321, 1332, 1353, 1363, 1411, 1447, 1488, 1495, 1527, 1534, 1633, 1652, 1702, 3038, 3061, 3103, 3112, 3147, 3163, 3170, 3172, 3187, 3196, 3209, 3810
Zero-point energy: 122.8 kcal/mol
Entropy at 298.15 K (vibrations below 60 cm^-1 counted as 60): 422.1 J/(mol K)
Rotational constants (GHz): 1.981, 0.711, 0.579

N#Cc1ncno1, C3HN3O

Harmonic vibrations (cm^-1): 170, 176, 446, 533, 593, 648, 738, 923, 925, 969, 1020, 1180, 1254, 1309, 1490, 1603, 2309, 3282
Zero-point energy: 28.0 kcal/mol
Entropy at 298.15 K (vibrations below 60 cm^-1 counted as 60): 309.7 J/(mol K)
Rotational constants (GHz): 10.228, 2.103, 1.745

O=C(O)C/C=C/C=C\c1ccc(F)cc1, C12H11FO2

Harmonic vibrations (cm^-1): 20, 28, 35, 76, 78, 144, 169, 185, 268, 271, 327, 386, 414, 425, 435, 479, 517, 532, 548, 627, 643, 658, 676, 720, 765, 780, 833, 836, 849, 871, 899, 955, 964, 973, 985, 1017, 1034, 1091, 1111, 1121, 1158, 1177, 1206, 1221, 1256, 1266, 1290, 1316, 1324, 1327, 1336, 1410, 1433, 1454, 1460, 1550, 1630, 1652, 1661, 1707, 1820, 3029, 3104, 3148, 3160, 3168, 3172, 3184, 3196, 3216, 3217, 3771
Zero-point energy: 126.9 kcal/mol
Entropy at 298.15 K (vibrations below 60 cm^-1 counted as 60): 497.0 J/(mol K)
Rotational constants (GHz): 1.210, 0.206, 0.183

O=C(O)C/C=C\C=C\c1ccc(F)cc1, C12H11FO2

Harmonic vibrations (cm^-1): 23, 27, 46, 61, 83, 132, 164, 201, 220, 293, 364, 370, 419, 422, 437, 466, 532, 550, 571, 609, 633, 651, 713, 738, 771, 794, 827, 843, 868, 884, 908, 955, 957, 969, 978, 998, 1009, 1032, 1114, 1128, 1172, 1179, 1225, 1243, 1262, 1270, 1300, 1310, 1326, 1338, 1347, 1386, 1428, 1453, 1491, 1550, 1632, 1650, 1658, 1689, 1811, 3084, 3140, 3142, 3156, 3181, 3182, 3194, 3195, 3216, 3217, 3768
Zero-point energy: 127.2 kcal/mol
Entropy at 298.15 K (vibrations below 60 cm^-1 counted as 60): 497.1 J/(mol K)
Rotational constants (GHz): 1.438, 0.220, 0.197